Computed positions (pm), relaxed positions (pm), forces (nN, ±0.014) and work on the way back, half of force times distance (zJ), distorted molecules. Atoms in the order of the SMILES, hydrogens last

# N#C/C=N\OC(=O)CC(F)F

N1: at (-125.4, 366.5, -112.7); relaxed (-132.0, 365.1, -113.0); force (-3.301, 1.604, -4.045); work (10)
C2: at (-50.9, 332.7, -34.7); relaxed (-56.8, 334.2, -30.7); force (1.575, -1.401, 2.982); work (0)
C3: at (29.3, 298.3, 75.6); relaxed (37.3, 300.1, 72.2); force (2.911, 1.814, 0.864); work (12)
N4: at (62.8, 179.9, 109.7); relaxed (69.0, 180.9, 106.1); force (1.343, 1.337, 2.072); work (1)
O5: at (-2.4, 91.4, 34.9); relaxed (-2.5, 89.1, 29.3); force (-2.882, -2.608, -2.999); work (12)
C6: at (30.2, -41.1, 55.2); relaxed (35.2, -41.1, 55.7); force (4.880, 0.881, 4.431); work (13)
O7: at (122.4, -69.3, 131.1); relaxed (122.6, -72.9, 129.7); force (-3.200, -0.114, -2.806); work (2)
C8: at (-58.5, -135.3, -16.7); relaxed (-54.2, -133.5, -22.2); force (8.533, 4.811, -11.627); work (55)
C9: at (17.1, -257.8, -58.8); relaxed (17.4, -262.2, -54.4); force (0.327, -1.460, 4.164); work (12)
F10: at (115.8, -238.5, -145.5); relaxed (114.3, -238.1, -146.2); force (0.212, 1.143, -1.439); work (1)
F11: at (-69.9, -345.7, -107.6); relaxed (-70.5, -348.9, -110.2); force (-1.238, -0.962, -1.570); work (4)
H12: at (83.6, 382.2, 123.2); relaxed (86.5, 379.3, 126.5); force (-0.848, -1.325, -0.027); work (1)
H13: at (-135.2, -153.1, 35.9); relaxed (-141.3, -155.8, 39.4); force (-9.231, -2.725, 6.184); work (43)
H14: at (-91.1, -88.7, -119.7); relaxed (-88.5, -86.7, -114.2); force (0.488, -0.789, 3.328); work (9)
H15: at (61.7, -304.4, 27.9); relaxed (63.5, -309.5, 32.0); force (0.426, -0.206, 0.487); work (2)

Sum of the work: 176 zJ. Energy above the relaxed shape: 167 zJ

# N[C@H]1C(=O)OC[C@@H]1c1ccco1

N1: at (223.6, 55.0, 91.1); relaxed (223.6, 55.0, 91.1); force (0.033, -0.002, -0.003); work (0)
C2: at (149.8, -26.9, -2.1); relaxed (149.8, -26.9, -2.1); force (0.022, 0.056, -0.021); work (0)
C3: at (214.4, -163.5, -15.8); relaxed (214.4, -163.5, -15.8); force (0.106, 0.012, -0.010); work (0)
O4: at (331.4, -188.3, -11.4); relaxed (331.4, -188.3, -11.4); force (-0.092, 0.011, 0.010); work (0)
O5: at (119.2, -257.3, -34.3); relaxed (119.2, -257.3, -34.3); force (-0.039, -0.017, 0.006); work (0)
C6: at (-11.2, -196.5, -30.8); relaxed (-11.2, -196.5, -30.8); force (-0.006, 0.018, 0.042); work (0)
C7: at (8.2, -63.3, 42.1); relaxed (8.2, -63.3, 42.1); force (-0.006, -0.038, 0.104); work (0)
C8: at (-95.3, 38.3, 12.9); relaxed (-95.3, 38.3, 12.9); force (-0.756, 0.725, 0.308); work (0)
C9: at (-178.2, 111.9, 91.1); relaxed (-178.2, 111.9, 91.1); force (-2.164, 2.185, -0.424); work (0)
C10: at (-262.1, 204.8, 5.9); relaxed (-253.1, 196.3, 2.8); force (13.658, -12.901, -5.978); work (126)
C11: at (-209.9, 167.4, -122.2); relaxed (-209.9, 167.4, -122.2); force (-2.449, 2.071, 3.267); work (0)
O12: at (-113.5, 71.2, -118.5); relaxed (-113.5, 71.2, -118.5); force (-0.958, 0.921, 0.264); work (0)
H13: at (209.4, 153.3, 72.5); relaxed (209.4, 153.3, 72.5); force (0.000, -0.014, 0.006); work (0)
H14: at (322.6, 35.3, 81.3); relaxed (322.6, 35.3, 81.3); force (-0.039, 0.005, -0.010); work (0)
H15: at (144.8, 14.3, -104.0); relaxed (144.8, 14.3, -104.0); force (0.009, -0.014, 0.010); work (0)
H16: at (-45.6, -181.3, -133.0); relaxed (-45.6, -181.3, -133.0); force (-0.014, -0.008, -0.037); work (0)
H17: at (-78.1, -264.6, 20.9); relaxed (-78.1, -264.6, 20.9); force (0.008, 0.005, -0.014); work (0)
H18: at (10.7, -79.9, 149.8); relaxed (10.7, -79.9, 149.8); force (-0.003, 0.003, -0.013); work (0)
H19: at (-184.5, 106.7, 198.4); relaxed (-184.5, 106.7, 198.4); force (0.177, -0.184, 0.109); work (0)
H20: at (-328.5, 268.2, 29.0); relaxed (-328.5, 268.2, 29.0); force (-7.618, 7.273, 2.636); work (0)
H21: at (-236.0, 203.8, -219.7); relaxed (-236.0, 203.8, -219.7); force (0.134, -0.108, -0.252); work (0)

Sum of the work: 126 zJ. Energy above the relaxed shape: 120 zJ

# O/C=C/Cc1ccc(C(F)(F)F)cc1

O1: at (-72.8, -395.3, 285.1); relaxed (-70.2, -370.5, 287.5); force (-2.613, 4.077, -2.209); work (45)
C2: at (-120.9, -292.6, 192.2); relaxed (-122.0, -287.4, 193.2); force (-10.330, -4.601, 18.279); work (3)
C3: at (-68.5, -272.3, 87.2); relaxed (-64.4, -252.8, 78.1); force (11.686, 7.069, -20.620); work (187)
C4: at (-115.0, -170.2, -22.6); relaxed (-129.0, -159.3, -19.7); force (-7.102, 3.414, 4.235); work (74)
C5: at (-51.5, -28.6, -41.8); relaxed (-51.1, -31.4, -40.1); force (3.470, -2.977, 4.771); work (9)
C6: at (-9.5, 27.7, -157.1); relaxed (-18.7, 13.1, -167.9); force (-4.346, -7.099, -7.126); work (110)
C7: at (62.6, 145.7, -174.3); relaxed (50.7, 132.3, -186.9); force (-6.195, -9.417, -19.361); work (222)
C8: at (97.2, 207.0, -76.1); relaxed (87.9, 208.0, -76.8); force (3.349, 11.513, 16.908); work (-16)
C9: at (171.0, 339.0, -97.5); relaxed (164.6, 335.5, -93.4); force (0.610, -3.470, 1.326); work (7)
F10: at (295.4, 324.2, -67.8); relaxed (293.1, 321.3, -57.4); force (6.264, -2.429, 3.696); work (16)
F11: at (130.1, 435.6, -25.4); relaxed (114.4, 433.7, -17.3); force (-3.486, 3.848, 3.831); work (39)
F12: at (183.5, 383.6, -215.8); relaxed (164.0, 379.0, -219.8); force (-2.860, 1.287, -7.356); work (40)
C13: at (55.2, 171.8, 64.4); relaxed (56.6, 164.5, 52.0); force (-3.003, -17.667, -17.064); work (168)
C14: at (-2.5, 34.3, 76.6); relaxed (-12.0, 45.6, 69.7); force (1.920, 9.646, -3.716); work (58)
H15: at (12.0, -386.6, 246.4); relaxed (15.6, -401.8, 257.8); force (3.448, -1.944, 0.585); work (24)
H16: at (-213.5, -238.6, 228.4); relaxed (-219.5, -251.0, 222.3); force (1.785, -1.611, -0.762); work (7)
H17: at (34.6, -299.0, 45.4); relaxed (34.1, -291.4, 53.4); force (-2.150, -1.380, 2.200); work (4)
H18: at (-229.6, -130.0, 32.2); relaxed (-229.4, -134.7, 15.8); force (4.352, -2.165, -3.204); work (32)
H19: at (-137.6, -222.7, -116.2); relaxed (-141.3, -208.5, -116.5); force (0.171, 0.539, 0.362); work (3)
H20: at (-52.0, -51.5, -252.7); relaxed (-48.3, -45.6, -253.9); force (2.556, 4.763, 3.641); work (17)
H21: at (70.1, 180.4, -288.2); relaxed (75.0, 166.1, -286.5); force (0.627, -1.002, 4.489); work (13)
H22: at (74.2, 241.8, 117.6); relaxed (85.9, 224.0, 137.3); force (3.397, 12.073, 12.681); work (37)
H23: at (-21.1, 14.4, 173.8); relaxed (-35.5, 11.3, 169.5); force (-1.550, -2.467, 4.413); work (5)

Sum of the work: 1104 zJ. Energy above the relaxed shape: 1126 zJ

# N#CC/C=C/C=N/Cc1ccccc1

N1: at (-370.7, 417.8, -34.2); relaxed (-370.7, 417.8, -34.2); force (0.029, -0.001, 0.048); work (0)
C2: at (-315.6, 401.4, 66.1); relaxed (-315.6, 401.4, 66.1); force (-0.035, 0.000, -0.058); work (0)
C3: at (-245.5, 378.7, 192.3); relaxed (-245.5, 378.7, 192.3); force (-0.037, 0.039, 0.022); work (0)
C4: at (-172.9, 247.4, 197.3); relaxed (-172.9, 247.4, 197.3); force (0.034, -0.022, 0.056); work (0)
C5: at (-167.9, 157.6, 98.6); relaxed (-167.9, 157.6, 98.6); force (0.119, 0.092, -0.162); work (0)
C6: at (-94.5, 32.6, 112.5); relaxed (-94.5, 32.6, 112.5); force (0.259, -0.423, 0.016); work (0)
N7: at (-89.4, -51.7, 17.4); relaxed (-89.4, -51.7, 17.4); force (-0.552, -1.097, -0.147); work (0)
C8: at (-18.5, -179.7, 40.3); relaxed (-13.0, -173.0, 41.2); force (5.956, 6.817, 1.451); work (40)
C9: at (98.4, -186.9, -59.5); relaxed (98.4, -186.9, -59.5); force (-1.176, -0.659, 0.195); work (0)
C10: at (72.6, -172.2, -195.9); relaxed (72.6, -172.2, -195.9); force (0.121, -0.004, 0.040); work (0)
C11: at (175.0, -186.8, -288.6); relaxed (175.0, -186.8, -288.6); force (0.002, 0.075, -0.047); work (0)
C12: at (304.4, -216.3, -246.3); relaxed (304.4, -216.3, -246.3); force (-0.023, -0.002, -0.008); work (0)
C13: at (330.7, -230.7, -110.7); relaxed (330.7, -230.7, -110.7); force (-0.013, 0.102, 0.007); work (0)
C14: at (228.0, -215.6, -17.9); relaxed (228.0, -215.6, -17.9); force (-0.077, 0.032, 0.189); work (0)
H15: at (-318.4, 384.4, 273.4); relaxed (-318.4, 384.4, 273.4); force (0.009, -0.003, -0.015); work (0)
H16: at (-175.5, 461.0, 207.9); relaxed (-175.5, 461.0, 207.9); force (0.000, -0.025, -0.001); work (0)
H17: at (-121.2, 227.3, 290.5); relaxed (-121.2, 227.3, 290.5); force (0.001, 0.007, -0.004); work (0)
H18: at (-218.1, 174.4, 4.1); relaxed (-218.1, 174.4, 4.1); force (0.003, -0.004, 0.010); work (0)
H19: at (-44.2, 14.9, 208.5); relaxed (-44.2, 14.9, 208.5); force (-0.071, -0.045, 0.056); work (0)
H20: at (28.6, -176.5, 142.6); relaxed (28.6, -176.5, 142.6); force (-0.909, -0.636, -1.020); work (0)
H21: at (-81.9, -257.1, 30.3); relaxed (-81.9, -257.1, 30.3); force (-3.584, -4.164, -0.605); work (0)
H22: at (-27.6, -148.2, -228.4); relaxed (-27.6, -148.2, -228.4); force (-0.044, -0.019, -0.021); work (0)
H23: at (154.1, -175.1, -394.0); relaxed (154.1, -175.1, -394.0); force (0.008, 0.001, 0.009); work (0)
H24: at (383.9, -227.5, -318.6); relaxed (383.9, -227.5, -318.6); force (0.000, -0.016, 0.002); work (0)
H25: at (430.9, -253.2, -76.9); relaxed (430.9, -253.2, -76.9); force (-0.008, 0.007, 0.007); work (0)
H26: at (249.0, -226.4, 87.8); relaxed (249.0, -226.4, 87.8); force (-0.013, -0.050, -0.016); work (0)

Sum of the work: 40 zJ. Energy above the relaxed shape: 37 zJ

# CC(=O)C[C@H](CO)C(=O)O

C1: at (13.0, 233.8, -120.5); relaxed (14.4, 232.8, -122.3); force (6.929, -1.231, -7.045); work (12)
C2: at (-51.4, 106.9, -100.5); relaxed (-43.1, 97.4, -92.7); force (-0.734, -12.213, -0.424); work (53)
O3: at (-70.4, 7.2, -190.7); relaxed (-67.5, 16.5, -179.5); force (1.171, 9.370, 7.003); work (84)
C4: at (-72.0, 72.4, 56.3); relaxed (-74.5, 65.5, 52.6); force (-6.925, -6.885, -6.419); work (44)
C5: at (-3.3, -77.8, 108.1); relaxed (-19.4, -70.2, 97.8); force (-15.671, 3.491, -5.627); work (168)
C6: at (131.4, -74.3, 124.4); relaxed (132.1, -67.4, 112.1); force (0.714, -3.513, -17.427); work (95)
O7: at (192.3, -33.3, -7.7); relaxed (195.9, -28.2, -7.8); force (0.456, 1.801, 3.615); work (5)
C8: at (-64.2, -183.2, 11.5); relaxed (-60.7, -182.2, 5.0); force (10.541, -3.364, -3.435); work (28)
O9: at (19.8, -253.0, -48.1); relaxed (16.0, -252.7, -55.6); force (-1.193, 1.324, 0.875); work (-1)
O10: at (-186.3, -211.6, -0.5); relaxed (-193.7, -199.3, 2.1); force (-2.266, 9.947, 11.574); work (85)
H11: at (128.1, 235.9, -74.5); relaxed (113.4, 238.6, -77.1); force (-4.892, -0.689, -2.087); work (38)
H12: at (13.8, 242.8, -238.9); relaxed (21.6, 248.0, -229.5); force (0.989, 0.234, 3.655); work (22)
H13: at (-33.2, 318.1, -88.1); relaxed (-47.3, 310.7, -77.2); force (-2.689, 3.514, 2.302); work (19)
H14: at (-40.2, 151.3, 106.8); relaxed (-35.3, 143.2, 118.3); force (2.647, 5.148, 4.166); work (10)
H15: at (-203.8, 81.0, 60.5); relaxed (-183.2, 65.9, 61.5); force (6.156, -1.282, 0.529); work (73)
H16: at (-61.4, -100.8, 191.1); relaxed (-63.2, -93.3, 195.3); force (-0.980, 0.025, 3.736); work (9)
H17: at (166.8, -160.6, 145.2); relaxed (167.9, -165.1, 145.3); force (4.158, -9.346, 2.794); work (23)
H18: at (153.9, -9.6, 182.0); relaxed (159.6, 6.5, 187.1); force (5.324, 12.985, 11.734); work (150)
H19: at (178.2, -99.9, -73.1); relaxed (178.2, -98.0, -71.8); force (-0.816, -1.635, -0.366); work (-2)
H20: at (-221.2, -262.6, -59.9); relaxed (-210.9, -268.5, -63.0); force (-2.922, -7.680, -9.156); work (22)

Sum of the work: 937 zJ. Energy above the relaxed shape: 962 zJ